Geometry (computed, isolated molecules, Å, at the energy minimum)

22
C9H8N2O3
H -2.581 0.323 1.803
C -0.004 0.175 -0.943
C -1.804 -1.199 2.950
H -0.387 1.171 -4.147
C -0.521 -0.047 1.375
O -0.795 -0.394 0.034
H 3.104 1.261 -1.672
N -1.729 -0.095 2.135
C 0.099 0.977 -3.202
C 1.342 0.466 -0.758
N -0.526 -1.773 2.928
O 1.491 -1.372 1.877
H 1.836 0.215 0.169
C 2.056 1.036 -1.811
C 0.327 -1.133 2.071
H -0.028 0.925 1.413
O -2.743 -1.592 3.585
H -0.282 -2.567 3.493
C -0.630 0.421 -2.161
H -1.676 0.176 -2.273
C 1.444 1.294 -3.029
H 2.007 1.732 -3.839

Structure: O=C1NC(=O)[C@@H](Oc2ccccc2)N1

15
C6H7BrO
Br 2.781 -1.702 -1.779
C -0.203 0.800 -0.266
C -2.449 1.437 1.019
C 1.299 -1.633 0.558
C 1.018 0.369 -0.945
H 1.894 0.831 -0.486
H 0.327 -1.663 -1.347
O 0.599 -2.481 1.044
H -2.313 2.344 1.603
H 2.112 -1.148 1.127
H -3.261 1.602 0.313
C 1.150 -1.147 -0.864
C -1.219 1.084 0.318
H 1.007 0.671 -1.991
H -2.743 0.636 1.695

Structure: CC#CC[C@@H](Br)C=O

22
C12H9N
C 3.843 2.337 -1.115
H -2.064 -1.110 0.307
H 4.847 2.523 -1.406
C 2.701 2.127 -0.787
C -0.843 -3.547 0.399
H 0.814 -2.136 0.185
C 0.874 0.575 -0.294
H 1.552 -0.237 -0.517
H -0.564 -4.164 -0.458
C -2.299 -3.558 0.514
H -1.503 3.534 0.406
C 0.483 2.955 -0.143
C -0.834 2.708 0.212
C -0.449 0.318 0.073
C 1.344 1.883 -0.402
H -2.327 1.213 0.589
C -0.985 -1.041 0.213
C -1.297 1.401 0.315
H 0.853 3.966 -0.230
N -3.451 -3.543 0.605
H -0.428 -4.038 1.281
C -0.267 -2.166 0.253

Structure: C#Cc1cccc(/C=C/CC#N)c1

33
C12H14N4O3
O -2.011 0.614 1.418
N -4.043 -4.077 -2.626
H -5.560 -3.758 -1.286
H 4.260 -0.211 -0.599
C -0.499 -1.428 -0.765
C 0.217 0.738 0.445
H 1.223 2.642 2.288
H -1.504 1.809 -0.198
H 1.987 4.620 0.982
O 1.719 -0.770 -0.284
C -4.554 -3.464 -1.550
C 2.395 0.250 0.295
H 2.415 3.573 -0.375
C -3.850 -2.526 -0.830
C 1.875 2.498 1.426
N -1.778 -1.317 -0.640
C 1.529 1.203 0.761
H 3.905 -0.628 2.154
C -1.082 1.429 0.739
H -2.198 -0.122 0.814
H 4.297 1.108 0.575
H -4.250 -2.024 0.038
H -0.892 2.288 1.381
H 0.729 3.765 0.089
C 1.744 3.687 0.476
O 4.305 -0.841 1.308
N -2.825 -3.769 -3.025
C 3.873 0.125 0.360
N -2.091 -2.876 -2.385
C 0.391 -0.469 -0.189
H -0.047 -2.252 -1.314
H 2.893 2.448 1.814
C -2.570 -2.264 -1.296

Structure: CCc1c(CO)oc(/C=N/c2ccnnn2)c1CO